Bond strengths of CC(NC(=O)CBr)n1nnnc1C(=O)OC(C#N)S(C)(=O)=O (calculated, gas phase, 298.15 K, some bonds left out, ±0.03 eV)

bond: radicals formed, bond dissociation enthalpy (eV)
C-C: [CH3] + CS(=O)(=O)C(C#N)OC(=O)c1nnnn1[CH]NC(=O)CBr, 3.753
C-N: C[CH]n1nnnc1C(=O)OC(C#N)S(C)(=O)=O + [NH]C(=O)CBr, 4.079
C-N: CC([NH])n1nnnc1C(=O)OC(C#N)S(C)(=O)=O + O=[C]CBr, 4.324
C-C: CC(N[C]=O)n1nnnc1C(=O)OC(C#N)S(C)(=O)=O + [CH2]Br, 3.844
C-Br: [CH2]C(=O)NC(C)n1nnnc1C(=O)OC(C#N)S(C)(=O)=O + [Br], 2.827
C-N: C[CH]NC(=O)CBr + CS(=O)(=O)C(C#N)OC(=O)C1=NN=N[N]1, 4.339
C-C: CC(NC(=O)CBr)n1[c]nnn1 + CS(=O)(=O)C(C#N)O[C]=O, 4.985
C-O: CC(NC(=O)CBr)n1nnnc1C([O])=O + CS(=O)(=O)[CH]C#N, 3.488
C-C: CC(NC(=O)CBr)n1nnnc1C(=O)O[CH]S(C)(=O)=O + [C]#N, 4.836
C-S: CC(NC(=O)CBr)n1nnnc1C(=O)O[CH]C#N + C[S](=O)=O, 2.438
C-S: CC(NC(=O)CBr)n1nnnc1C(=O)OC(C#N)[S](=O)=O + [CH3], 3.256
C-H: [CH2]C(NC(=O)CBr)n1nnnc1C(=O)OC(C#N)S(C)(=O)=O + [H], 4.525
C-H: C[C](NC(=O)CBr)n1nnnc1C(=O)OC(C#N)S(C)(=O)=O + [H], 4.120
N-H: CC([N]C(=O)CBr)n1nnnc1C(=O)OC(C#N)S(C)(=O)=O + [H], 4.866
C-H: CC(NC(=O)[CH]Br)n1nnnc1C(=O)OC(C#N)S(C)(=O)=O + [H], 4.064
C-H: CC(NC(=O)CBr)n1nnnc1C(=O)O[C](C#N)S(C)(=O)=O + [H], 4.175
C-H: [CH2]S(=O)(=O)C(C#N)OC(=O)c1nnnn1C(C)NC(=O)CBr + [H], 4.573